Calculated heats of reaction (gas phase, 298.15 K, ±0.8 kcal/mol):

reaction: type; heat of reaction (kcal/mol)
O=CC1CCN(C2CC2)C(=O)C1 + [H][H] ⇌ O=C1CC(CO)CCN1C1CC1: hydrogenation of the C=O bond; -18.0
O=CC1CCN(C2CC2)C(=O)C1 + ClCl ⇌ O=CC1CC(=O)N(C2CC2)C(Cl)C1 + Cl: chlorination of a saturated carbon; -33.6
C=C(C)C(C=O)c1ccccc1 + C ⇌ C=C(C)C + O=CCc1ccccc1: exchange of groups with methane; 2.3
C=C(C)C(C=O)c1ccccc1 + O[N+](=O)[O-] ⇌ C=C(C)C(C=O)c1cccc([N+](=O)[O-])c1 + O: nitration of the aromatic ring with nitric acid; -30.6
C#CCCc1cccc(C(=O)OC)c1 + [H][H] ⇌ C=CCCc1cccc(C(=O)OC)c1: hydrogenation of the C#C bond to C=C; -40.0
C#CCCc1cccc(C(=O)OC)c1 + ClCl ⇌ C#CCCc1cc(C(=O)OC)ccc1Cl + Cl: chlorination of the aromatic ring; -30.0